Computed electron affinities of radicals (isolated molecules, 298.15 K, ±2 kJ/mol)

radical	anion	electron affinity (kJ/mol)
CC1(C[O])COCSC1	CC1(C[O-])COCSC1	221.0